## Computed isomers (gas phase, 298.15 K)

### C10H18N2O (±0.01 eV)

isomer	ΔH relative to the lowest isomer listed (eV)
NC(=O)N1CCC[C@H]2CCCC[C@H]21	0.000
NC(=O)N1CCC[C@H]2CCCC[C@@H]21	0.088

### C5H11NO2S (±0.008 eV)

isomer	ΔH relative to the lowest isomer listed (eV)
COC[N@]1C[C@H]1[S@](C)=O	0.000
COC[N@]1C[C@H]1[S@@](C)=O	0.007
COC[N@]1C[C@@H]1[S@@](C)=O	0.076
COC[N@]1C[C@@H]1[S@](C)=O	0.113

### C19H17NO2S2 (±0.04 eV)

isomer	ΔH relative to the lowest isomer listed (eV)
O=S(=O)(Nc1ccccc1)c1cc2ccccc2c2c1SCCC2	0.000
C=Cc1c(CO)ccc2c(S)c(/N=C/c3ccsc3)cc(CO)c12	1.633

### C16H24N4O3S (±0.015 eV)

isomer	ΔH relative to the lowest isomer listed (eV)
CC(C)O[C@H]1S[C@H](CC(=O)n2cncn2)N(C=O)[C@@H]2CCC[C@]12C	0.000
CC(C)O[C@H]1S[C@H](CC(=O)n2cncn2)N(C=O)[C@H]2CCC[C@@]12C	0.019
CC(C)O[C@H]1S[C@H](CC(=O)n2cncn2)N(C=O)[C@H]2CCC[C@]12C	0.028
CC(C)O[C@H]1S[C@H](CC(=O)n2cncn2)N(C=O)[C@@H]2CCC[C@@]12C	0.087

### C10H18OS2 (±0.01 eV)

isomer	ΔH relative to the lowest isomer listed (eV)
CC[C@H]1C[C@H]2CSCC[C@H]2SCO1	0.000
CC[C@H]1C[C@@H]2CSCC[C@H]2SCO1	0.011
CC[C@H]1C[C@@H]2CSCC[C@@H]2SCO1	0.055
CC[C@H]1C[C@H]2CSCC[C@@H]2SCO1	0.095

### C7H5BFNO3 (±0.02 eV)

isomer	ΔH relative to the lowest isomer listed (eV)
OB(O)c1cccc2c(F)noc12	0.000
OB(O)c1onc2cccc(F)c12	0.577

### C8H10BrNS (±0.02 eV)

isomer	ΔH relative to the lowest isomer listed (eV)
Nc1ccc(CSCBr)cc1	0.000
CNc1cc(Br)ccc1SC	0.243
CN(C)c1cc(S)cc(Br)c1	0.573
CN(/C=C/Br)Cc1cccs1	1.352

### C3H5O4P (±0.016 eV)

isomer	ΔH relative to the lowest isomer listed (eV)
O=C/C=C/P(=O)(O)O	0.000
C#CCOP(=O)(O)O	0.448